Proton affinities (computed, isolated molecules, 298.15 K, ±3 kJ/mol)

CC(C)c1cc(C(C)C=NO)c2cncnc2c1C(C)C:

ion formed	atom	proton affinity (kJ/mol)
CC(C)c1cc(C(C)C=NO)c2c[nH+]cnc2c1C(C)C	N	963
CC(C)c1cc(C(C)C=NO)c2cnc[nH+]c2c1C(C)C	N	958
CC(C)c1cc(C(C)C=[NH+]O)c2cncnc2c1C(C)C	N	868
CC(C)c1cc(C(C)C=N[OH2+])c2cncnc2c1C(C)C	O	786

CC(C)c1cc(CCc2ccccc2)ccc1Oc1nnc[nH]1:

ion formed	atom	proton affinity (kJ/mol)
CC(C)c1cc(CCc2ccccc2)ccc1Oc1[nH]cn[nH+]1	N	976
CC(C)c1cc(CCc2ccccc2)ccc1Oc1n[nH+]c[nH]1	N	944
CC(C)c1cc(CCc2ccccc2)ccc1[OH+]c1nnc[nH]1	O	753